# Interaction energies, calculated (gas phase, molecules kept rigid in the shapes that they have in contact, zero with the same shapes far apart, ±0.4 kJ/mol)

## COCP(C)C and Oc1ccccc1, O···H

| distance (Å) | energy (kJ/mol) |
| --- | --- |
| 1.40 | -11.9 |
| 1.60 | -34.5 |
| 1.80 | -39.3 |
| 2.00 | -36.9 |
| 2.20 | -32.0 |
| 2.50 | -24.3 |
| 2.80 | -17.9 |
| 3.30 | -10.7 |
| 3.80 | -6.4 |
| 4.80 | -2.5 |
| 5.80 | -1.1 |
| 7.80 | -0.3 |

## N[C@@H]1COC1=O and O=c1cc[nH]c(=O)[nH]1, O···H

| distance (Å) | energy (kJ/mol) |
| --- | --- |
| 1.56 | -20.9 |
| 1.76 | -44.8 |
| 1.96 | -50.0 |
| 2.16 | -47.1 |
| 2.36 | -41.2 |
| 2.66 | -31.7 |
| 2.96 | -23.6 |
| 3.46 | -14.3 |
| 3.96 | -8.8 |
| 4.96 | -3.6 |
| 5.96 | -1.7 |
| 7.96 | -0.5 |

## O=C(S)CBr and C=C, S···C

| distance (Å) | energy (kJ/mol) |
| --- | --- |
| 3.52 | -7.1 |
| 3.72 | -12.0 |
| 3.92 | -13.1 |
| 4.12 | -12.4 |
| 4.32 | -10.9 |
| 4.62 | -8.4 |
| 4.92 | -6.3 |
| 5.42 | -3.7 |
| 5.92 | -2.2 |
| 6.92 | -0.9 |
| 7.92 | -0.4 |
| 9.92 | -0.1 |

## N=C(O)CCF and C1CO1, H···O

| distance (Å) | energy (kJ/mol) |
| --- | --- |
| 1.33 | -9.0 |
| 1.53 | -40.6 |
| 1.73 | -47.2 |
| 1.93 | -43.9 |
| 2.13 | -37.3 |
| 2.43 | -27.4 |
| 2.73 | -19.6 |
| 3.23 | -11.1 |
| 3.73 | -6.6 |
| 4.73 | -2.6 |
| 5.73 | -1.2 |
| 7.73 | -0.4 |

## C=C=CC=O and Nc1ccccc1, O···H

| distance (Å) | energy (kJ/mol) |
| --- | --- |
| 1.73 | -12.8 |
| 1.93 | -23.8 |
| 2.13 | -26.3 |
| 2.33 | -24.9 |
| 2.53 | -22.2 |
| 2.83 | -17.5 |
| 3.13 | -13.5 |
| 3.63 | -8.6 |
| 4.13 | -5.6 |
| 5.13 | -2.6 |
| 6.13 | -1.4 |
| 8.13 | -0.5 |

## c1cc[nH+]cc1 and C=C, H···C

| distance (Å) | energy (kJ/mol) |
| --- | --- |
| 1.87 | -24.0 |
| 2.07 | -36.1 |
| 2.27 | -39.0 |
| 2.47 | -37.3 |
| 2.67 | -33.7 |
| 2.97 | -27.3 |
| 3.27 | -21.6 |
| 3.77 | -14.5 |
| 4.27 | -10.1 |
| 5.27 | -5.3 |
| 6.27 | -3.0 |
| 8.27 | -1.4 |